Calculated reaction enthalpies from bond strengths (isolated molecules, 298.15 K, bond dissociation enthalpies in kcal/mol, from a machine-learned potential, ±0.5 kcal/mol)

Nc1nc2ccc(S)cc2[nH]1 + Cl (hydrogen chloride) → Nc1nc2cc(Cl)c(S)cc2[nH]1 + [H][H] (hydrogen); broken C-H in Nc1nc2ccc(S)cc2[nH]1 113.3, Cl-H in Cl (hydrogen chloride) 103.0; formed C-Cl in Nc1nc2cc(Cl)c(S)cc2[nH]1 96.8, H-H in [H][H] (hydrogen) 104.1; ΔH 216.3 - 200.9 = 15.4 kcal/mol

Cc1cccc(C=CCS)c1 + BrBr (bromine) → CBr (bromomethane) + SCC=Cc1cccc(Br)c1; broken C-C in Cc1cccc(C=CCS)c1 103.2, Br-Br in BrBr (bromine) 46.0; formed C-Br in CBr (bromomethane) 70.2, C-Br in SCC=Cc1cccc(Br)c1 82.0; ΔH 149.2 - 152.2 = -3.0 kcal/mol

COCC(=O)OOC + CCl (chloromethane) → COC (dimethyl ether) + COOC(=O)CCl; broken O-C in COCC(=O)OOC 79.0, C-Cl in CCl (chloromethane) 83.6; formed O-C in COC (dimethyl ether) 83.5, C-Cl in COOC(=O)CCl 75.8; ΔH 162.6 - 159.3 = 3.3 kcal/mol

CCC1CCC1C(=O)OC + OO (hydrogen peroxide) → CCO (ethanol) + COC(=O)C1CCC1O; broken C-C in CCC1CCC1C(=O)OC 91.2, O-O in OO (hydrogen peroxide) 50.1; formed C-O in CCO (ethanol) 93.9, C-O in COC(=O)C1CCC1O 98.4; ΔH 141.3 - 192.3 = -51.0 kcal/mol

CCc1cccc(C(=O)C[N+](=O)[O-])c1 + [H][H] (hydrogen) → C[N+](=O)[O-] (nitromethane) + CCc1cccc(C=O)c1; broken C-C in CCc1cccc(C(=O)C[N+](=O)[O-])c1 80.1, H-H in [H][H] (hydrogen) 104.1; formed C-H in C[N+](=O)[O-] (nitromethane) 101.0, C-H in CCc1cccc(C=O)c1 90.8; ΔH 184.2 - 191.8 = -7.6 kcal/mol

CC(=N)OCNC(C)=O + CCl (chloromethane) → CCC(=N)OCNC(C)=O + Cl (hydrogen chloride); broken C-H in CC(=N)OCNC(C)=O 96.4, C-Cl in CCl (chloromethane) 83.6; formed C-C in CCC(=N)OCNC(C)=O 82.0, H-Cl in Cl (hydrogen chloride) 103.0; ΔH 180.0 - 185.0 = -5.0 kcal/mol